Calculated heats of reaction (isolated molecules, 298.15 K, ±0.5 to 1.1 kcal/mol)

reaction: type; reaction enthalpy (kcal/mol)
- CC(=O)OCCCCCS(C)(=O)=O + water, O = acetic acid, CC(=O)O + CS(=O)(=O)CCCCCO: hydrolysis of the C(=O)-O bond; 4.8
- CC(=O)OCCCCCS(C)(=O)=O + methane, C = CCCCS(C)(=O)=O + ethyl acetate, CCOC(C)=O: exchange of groups with methane; 3.2
- CC(=O)OCCCCCS(C)(=O)=O + chlorine, ClCl = CC(=O)OCCCCCS(=O)(=O)CCl + hydrogen chloride, Cl: chlorination of a saturated carbon; -21.9
- CC(=O)OCCCCCS(C)(=O)=O + methane, C = CCCOC(C)=O + CCCS(C)(=O)=O: exchange of groups with methane; 3.5
- COc1cnc(F)nc1 + chlorine, ClCl = Fc1ncc(OCCl)cn1 + hydrogen chloride, Cl: chlorination of a saturated carbon; -29.2
- COc1cnc(F)nc1 + chlorine, ClCl = COc1cnc(F)nc1Cl + hydrogen chloride, Cl: chlorination of the aromatic ring; -28.9
- COc1cnc(F)nc1 + nitric acid, O[N+](=O)[O-] = COc1cnc(F)nc1[N+](=O)[O-] + water, O: nitration of the aromatic ring with nitric acid; -21.7
- O=C1CCC(C2CCC2)N1 + hydrogen, [H][H] = CCCCC1CCC(=O)N1: opening of the four-membered ring with hydrogen; -33.7
- O=C1CCC(C2CCC2)N1 + chlorine, ClCl = O=C1CCC(C2CCC2Cl)N1 + hydrogen chloride, Cl: chlorination of a saturated carbon; -32.6
- O=C1CCC(C2CCC2)N1 + hydrogen, [H][H] = CCC(C)C1CCC(=O)N1: opening of the four-membered ring with hydrogen; -34.4
- O=C1CCC(C2CCC2)N1 + chlorine, ClCl = O=C1CCC(C2(Cl)CCC2)N1 + hydrogen chloride, Cl: chlorination of a saturated carbon; -32.3
- CN(C)CC=Cc1cccc(C#N)c1 + hydrogen chloride, Cl = CN(C)CC(Cl)Cc1cccc(C#N)c1: addition of hydrogen chloride to the C=C bond; -14.3
- CN(C)CC=Cc1cccc(C#N)c1 + water, O = CN(C)CCC(O)c1cccc(C#N)c1: addition of water to the C=C bond; -11.3
- CN(C)CC=Cc1cccc(C#N)c1 + chlorine, ClCl = CN(C)CC=Cc1cc(C#N)ccc1Cl + hydrogen chloride, Cl: chlorination of the aromatic ring; -28.3
- CN(C)CC=Cc1cccc(C#N)c1 + water, O = CN(C)CC(O)Cc1cccc(C#N)c1: addition of water to the C=C bond; -11.0
- COCn1ncnc1C(=O)OC(C(F)F)P(C)CSC + methane, C = CC(F)F + COCn1ncnc1C(=O)OCP(C)CSC: exchange of groups with methane; 1.4
- COCn1ncnc1C(=O)OC(C(F)F)P(C)CSC + methane, C = COCn1ncnc1C(=O)OC(C)P(C)CSC + FCF: exchange of groups with methane; 4.3
- COCn1ncnc1C(=O)OC(C(F)F)P(C)CSC + chlorine, ClCl = COCn1ncnc1C(=O)OC(C(F)F)P(CCl)CSC + hydrogen chloride, Cl: chlorination of a saturated carbon; -21.9
- COCn1ncnc1C(=O)OC(C(F)F)P(C)CSC + hydrogen peroxide, OO = COCn1ncnc1C(=O)OC(C(F)F)P(C)CS(C)=O + water, O: oxidation of the sulfur atom with hydrogen peroxide; -53.2
- NC(=O)N1CCC(CO)CC1=O + water, O = ammonia, N + O=C(O)N1CCC(CO)CC1=O: hydrolysis of the C(=O)-N bond; 1.2
- NC(=O)N1CCC(CO)CC1=O + chlorine, ClCl = NC(=O)N1C(=O)CC(CO)CC1Cl + hydrogen chloride, Cl: chlorination of a saturated carbon; -31.2
- NC(=O)N1CCC(CO)CC1=O + chlorine, ClCl = NC(=O)N1CC(Cl)C(CO)CC1=O + hydrogen chloride, Cl: chlorination of a saturated carbon; -30.7
- NC(=O)N1CCC(CO)CC1=O = NC(=O)N1CCC(C=O)CC1=O + hydrogen, [H][H]: loss of hydrogen from the alcohol; 18.3
- NC1CCC(C(F)(F)F)C1 + chlorine, ClCl = NC1CCC(C(F)(F)F)C1Cl + hydrogen chloride, Cl: chlorination of a saturated carbon; -29.3
- NC1CCC(C(F)(F)F)C1 + methane, C = CC1CCC(N)C1 + fluoroform, FC(F)F: exchange of groups with methane; 11.7
- NC1CCC(C(F)(F)F)C1 + chlorine, ClCl = NC1CCC(Cl)(C(F)(F)F)C1 + hydrogen chloride, Cl: chlorination of a saturated carbon; -26.5
- C#Cc1cccc2ccc(Cl)cc12 + nitric acid, O[N+](=O)[O-] = C#Cc1cccc2cc([N+](=O)[O-])c(Cl)cc12 + water, O: nitration of the aromatic ring with nitric acid; -22.9
- C#Cc1cccc2ccc(Cl)cc12 + chlorine, ClCl = C#Cc1ccc(Cl)c2ccc(Cl)cc12 + hydrogen chloride, Cl: chlorination of the aromatic ring; -28.8
- C#Cc1cccc2ccc(Cl)cc12 + methane, C = acetylene, C#C + Cc1cccc2ccc(Cl)cc12: exchange of groups with methane; 8.2
- C#Cc1cccc2ccc(Cl)cc12 + nitric acid, O[N+](=O)[O-] = C#Cc1ccc([N+](=O)[O-])c2ccc(Cl)cc12 + water, O: nitration of the aromatic ring with nitric acid; -25.7
- CC1CN(C#N)CCO1 + chlorine, ClCl = CC1(Cl)CN(C#N)CCO1 + hydrogen chloride, Cl: chlorination of a saturated carbon; -32.6
- CC1CN(C#N)CCO1 + chlorine, ClCl = CC1CN(C#N)C(Cl)CO1 + hydrogen chloride, Cl: chlorination of a saturated carbon; -30.4
- CC1CN(C#N)CCO1 + water, O = CC1CN(C(N)=O)CCO1: addition of water to the C≡N bond; -29.4
- COC(Cc1ccc(C#N)cc1)(OC)C(C)=O + methane, C = hydrogen cyanide, C#N + COC(Cc1ccc(C)cc1)(OC)C(C)=O: exchange of groups with methane; 9.1
- COC(Cc1ccc(C#N)cc1)(OC)C(C)=O + water, O = COC(Cc1ccc(C#N)cc1)(OC)C(C)(O)O: hydration of the carbonyl group; -3.3
- COC(Cc1ccc(C#N)cc1)(OC)C(C)=O + hydroxylamine, NO = COC(Cc1ccc(C#N)cc1)(OC)C(C)=NO + water, O: oxime formation; -10.3
- COC(Cc1ccc(C#N)cc1)(OC)C(C)=O + chlorine, ClCl = COC(Cc1ccc(C#N)cc1)(OCCl)C(C)=O + hydrogen chloride, Cl: chlorination of a saturated carbon; -29.6
- CC(=O)BCC(C)C + methane, C = CBC(C)=O + isobutane, CC(C)C: exchange of groups with methane; 1.0
- CC(=O)BCC(C)C + chlorine, ClCl = CC(=O)BCC(C)(C)Cl + hydrogen chloride, Cl: chlorination of a saturated carbon; -33.9
- CC(=O)BCC(C)C + hydrogen, [H][H] = CC(O)BCC(C)C: hydrogenation of the C=O bond; -14.8
- CC(=O)BCC(C)C + chlorine, ClCl = CC(C)CBC(=O)CCl + hydrogen chloride, Cl: chlorination of a saturated carbon; -27.4
- CS(=O)(=O)C1CCN(C(F)(F)F)C(=O)C1 + chlorine, ClCl = CS(=O)(=O)C1CC(=O)N(C(F)(F)F)C(Cl)C1 + hydrogen chloride, Cl: chlorination of a saturated carbon; -30.4
- CS(=O)(=O)C1CCN(C(F)(F)F)C(=O)C1 + chlorine, ClCl = CS(=O)(=O)C1CC(=O)N(C(F)(F)F)CC1Cl + hydrogen chloride, Cl: chlorination of a saturated carbon; -27.4